**Conformers of CC(C)CC(=O)/C=C\c1ccncc1 (computed, gas phase, atoms numbered as in the SMILES, hydrogens last, ±0.4 kJ/mol)**

conformer	shape	relative energy (kJ/mol)
1	C1-C2-C4-C5 169°; C2-C4-C5-O6 -14°; C4-C5-C7-C8 -60°; C7-C8-C9-C10 -37°	0.00
2	C1-C2-C4-C5 -174°; C2-C4-C5-O6 63°; C4-C5-C7-C8 -45°; C7-C8-C9-C10 -39°	3.32
3	C1-C2-C4-C5 -176°; C2-C4-C5-O6 -122°; C4-C5-C7-C8 36°; C7-C8-C9-C10 54°	3.87